# Enthalpies of isomers (calculated, isolated molecules, 298.15 K, machine-learned potential, ±0.012 eV)

## C6H14N2O2S

| isomer | ΔH relative to the lowest isomer listed (eV) |
| --- | --- |
| CN(C)C/C=N\CS(C)(=O)=O | 0.120 |
| CN(C)C/C=N/CS(C)(=O)=O | 0.000 |

## C6H9FO

| isomer | ΔH relative to the lowest isomer listed (eV) |
| --- | --- |
| OC/C=C(\F)C1CC1 | 0.667 |
| CCC(=C=O)CCF | 0.020 |
| C=CCO/C=C/CF | 0.797 |
| FC[C@@H]1C[C@H]1[C@@H]1CO1 | 1.176 |
| C#CC[C@@H](CO)CF | 0.987 |
| O[C@@H]1C[C@@H]1/C=C/CF | 0.772 |
| C=COC/C=C/CF | 0.775 |
| C[C@@H](C=O)/C=C/CF | 0.000 |

## C9H12N8S

| isomer | ΔH relative to the lowest isomer listed (eV) |
| --- | --- |
| C(=N/[C@@H]1CCNCCS1)/n1nc2ncnnc2n1 | 0.080 |
| C(=N\[C@@H]1CCNCCS1)/n1nc2ncnnc2n1 | 0.000 |